**Conformers of N#C[C@H]1CCC=C[C@H]1c1ccc([N+](=O)[O-])cc1, calculated (isolated molecules, atoms numbered as in the SMILES, hydrogens last, ±0.004 eV)**

{"conformer": "1", "shape": "C7-C8-C9-C10 -143°; C11-C12-N13-O14 180°", "energy_above_the_lowest_ev": 0.000}
{"conformer": "2", "shape": "C7-C8-C9-C10 -147°; C11-C12-N13-O14 1°", "energy_above_the_lowest_ev": 0.007}